## Interaction energies, calculated (gas phase, molecules kept rigid in the shapes that they have in contact, zero with the same shapes far apart, ±0.1 kcal/mol)

### pyridinium (c1cc[nH+]cc1) and ammonia (N), H···N

distance (Å),energy (kcal/mol)
1.32,-11.7
1.52,-20.2
1.72,-22.0
1.92,-21.0
2.12,-18.9
2.42,-15.4
2.72,-12.3
3.22,-8.7
3.72,-6.4
4.72,-3.8
5.72,-2.5
7.72,-1.4

### BC[C@@H]1CO1 and fluoroform (FC(F)F), B···F

distance (Å),energy (kcal/mol)
2.13,-3.5
2.33,-5.4
2.53,-5.9
2.73,-5.6
2.93,-5.0
3.23,-4.0
3.53,-3.1
4.03,-1.9
4.53,-1.2
5.53,-0.6
6.53,-0.3
8.53,-0.1

### C=NC(=O)CN and benzonitrile (N#Cc1ccccc1), O···C

distance (Å),energy (kcal/mol)
2.76,-3.2
2.96,-5.2
3.16,-5.7
3.36,-5.4
3.56,-4.8
3.86,-3.8
4.16,-2.8
4.66,-1.6
5.16,-0.9
6.16,-0.3
7.16,-0.1
9.16,0.0

### C#CCC(=O)F and acetamide (CC(N)=O), C···O

distance (Å),energy (kcal/mol)
2.47,-5.2
2.67,-8.4
2.87,-9.2
3.07,-8.7
3.27,-7.8
3.57,-6.2
3.87,-4.8
4.37,-3.1
4.87,-2.0
5.87,-0.9
6.87,-0.5
8.87,-0.2